Calculated reaction enthalpies from bond strengths (gas phase, 298.15 K, bond dissociation enthalpies in kJ/mol, ±2 kJ/mol)

CN(CCC#N)[N+](=O)[O-] + N → CN(CCN)[N+](=O)[O-] + C#N
Broken: C-C in CN(CCC#N)[N+](=O)[O-] 505, N-H in N 449
Formed: C-N in CN(CCN)[N+](=O)[O-] 366, C-H in C#N 528
ΔH = 954 - 894 = 60 kJ/mol